## Bonds broken and formed, computed (gas phase, 298.15 K, bond dissociation enthalpies in kcal/mol, ±0.7 kcal/mol)

O=Cc1cccc(C(=O)CCc2ccccc2)c1 + F (hydrogen fluoride) -> FCCc1ccccc1 + O=Cc1cccc(C=O)c1
Broken: C-C in O=Cc1cccc(C(=O)CCc2ccccc2)c1 86.3, F-H in F (hydrogen fluoride) 136.3
Formed: C-F in FCCc1ccccc1 113.5, C-H in O=Cc1cccc(C=O)c1 91.2
ΔH = 222.6 - 204.7 = 17.9 kcal/mol

c1ccc(-c2ccc(C3CC3)[nH]2)cc1 + F (hydrogen fluoride) -> Fc1ccc(C2CC2)[nH]1 + c1ccccc1 (benzene)
Broken: C-C in c1ccc(-c2ccc(C3CC3)[nH]2)cc1 126.3, F-H in F (hydrogen fluoride) 136.3
Formed: C-F in Fc1ccc(C2CC2)[nH]1 128.9, C-H in c1ccccc1 (benzene) 112.6
ΔH = 262.6 - 241.5 = 21.1 kcal/mol

CC#CC1CCC(c2ccc(C#N)cc2)C1=O + ClCl (chlorine) -> Cl (hydrogen chloride) + CC#CC1CCC(c2ccc(C#N)c(Cl)c2)C1=O
Broken: H-C in CC#CC1CCC(c2ccc(C#N)cc2)C1=O 114.4, Cl-Cl in ClCl (chlorine) 57.8
Formed: H-Cl in Cl (hydrogen chloride) 103.0, C-Cl in CC#CC1CCC(c2ccc(C#N)c(Cl)c2)C1=O 97.0
ΔH = 172.2 - 200.0 = -27.8 kcal/mol